Computed heats of reaction (isolated molecules, 298.15 K, ±0.9 kcal/mol):

reaction: heat of reaction (kcal/mol)
- C=CC(CC(C=C)[Si](C)(C)C)c1ccccc1 + hydrogen chloride (Cl) = C=CC(CC(c1ccccc1)C(C)Cl)[Si](C)(C)C: -18.4